# Conformers, computed (gas phase, atoms numbered as in the SMILES, hydrogens last, ±0.4 kJ/mol)

## CC(=O)[C@H](N[N+](=O)[O-])C(=O)O

{"conformer": "1", "shape": "C1-C2-C4-N5 -26°; C2-C4-N5-N6 -75°; C4-N5-N6-O7 -158°; C2-C4-C9-O10 155°; C4-C9-O11-H17 12°; hydrogen bond O11-H···O3 1.72 Å", "energy_above_the_lowest_kj_per_mol": 0.00}
{"conformer": "2", "shape": "C1-C2-C4-N5 -154°; C2-C4-N5-N6 -172°; C4-N5-N6-O7 159°; C2-C4-C9-O10 95°; C4-C9-O11-H17 179°", "energy_above_the_lowest_kj_per_mol": 1.56}
{"conformer": "3", "shape": "C1-C2-C4-N5 -155°; C2-C4-N5-N6 57°; C4-N5-N6-O7 23°; C2-C4-C9-O10 -77°; C4-C9-O11-H17 -177°", "energy_above_the_lowest_kj_per_mol": 4.50}
{"conformer": "4", "shape": "C1-C2-C4-N5 171°; C2-C4-N5-N6 156°; C4-N5-N6-O7 21°; C2-C4-C9-O10 -79°; C4-C9-O11-H17 179°", "energy_above_the_lowest_kj_per_mol": 4.92}

## CC(=O)C[C@H](NC(C)(C)C)C(=O)O

{"conformer": "1", "shape": "C1-C2-C4-C5 -99°; C2-C4-C5-N6 -67°; C4-C5-N6-C7 140°; C5-N6-C7-C8 -63°; C4-C5-C11-O12 -72°; hydrogen bond N6-H···O3 2.22 Å; hydrogen bond O13-H···N6 1.89 Å", "energy_above_the_lowest_kj_per_mol": 0.00}
{"conformer": "2", "shape": "C1-C2-C4-C5 166°; C2-C4-C5-N6 -156°; C4-C5-N6-C7 143°; C5-N6-C7-C8 172°; C4-C5-C11-O12 109°; hydrogen bond O13-H···O3 1.78 Å", "energy_above_the_lowest_kj_per_mol": 7.23}
{"conformer": "3", "shape": "C1-C2-C4-C5 -159°; C2-C4-C5-N6 65°; C4-C5-N6-C7 131°; C5-N6-C7-C8 54°; C4-C5-C11-O12 139°", "energy_above_the_lowest_kj_per_mol": 9.79}
{"conformer": "4", "shape": "C1-C2-C4-C5 -146°; C2-C4-C5-N6 -154°; C4-C5-N6-C7 107°; C5-N6-C7-C8 -61°; C4-C5-C11-O12 139°; hydrogen bond N6-H···O12 2.17 Å", "energy_above_the_lowest_kj_per_mol": 14.06}
{"conformer": "5", "shape": "C1-C2-C4-C5 48°; C2-C4-C5-N6 -179°; C4-C5-N6-C7 138°; C5-N6-C7-C8 -64°; C4-C5-C11-O12 -74°; hydrogen bond O13-H···N6 1.90 Å", "energy_above_the_lowest_kj_per_mol": 14.82}

## CC(=O)C[C@H](NC(F)F)C(=O)O

{"conformer": "1", "shape": "C1-C2-C4-C5 163°; C2-C4-C5-N6 63°; C4-C5-N6-C7 86°; C5-N6-C7-F8 175°; C4-C5-C10-O11 -33°; hydrogen bond N6-H···O3 2.15 Å; hydrogen bond O12-H···N6 1.99 Å", "energy_above_the_lowest_kj_per_mol": 0.00}
{"conformer": "2", "shape": "C1-C2-C4-C5 -172°; C2-C4-C5-N6 63°; C4-C5-N6-C7 135°; C5-N6-C7-F8 50°; C4-C5-C10-O11 -43°", "energy_above_the_lowest_kj_per_mol": 3.33}
{"conformer": "3", "shape": "C1-C2-C4-C5 -103°; C2-C4-C5-N6 -61°; C4-C5-N6-C7 140°; C5-N6-C7-F8 -55°; C4-C5-C10-O11 -67°; hydrogen bond N6-H···O3 2.10 Å; hydrogen bond O12-H···N6 1.99 Å", "energy_above_the_lowest_kj_per_mol": 9.21}
{"conformer": "4", "shape": "C1-C2-C4-C5 -151°; C2-C4-C5-N6 -162°; C4-C5-N6-C7 -58°; C5-N6-C7-F8 -41°; C4-C5-C10-O11 -9°", "energy_above_the_lowest_kj_per_mol": 10.16}
{"conformer": "5", "shape": "C1-C2-C4-C5 162°; C2-C4-C5-N6 -67°; C4-C5-N6-C7 127°; C5-N6-C7-F8 65°; C4-C5-C10-O11 -61°", "energy_above_the_lowest_kj_per_mol": 10.86}

## CC(=O)C[C@H](NN)C(=O)O

{"conformer": "1", "shape": "C1-C2-C4-C5 -172°; C2-C4-C5-N6 -69°; C4-C5-N6-N7 170°; C5-N6-N7-H18 162°; C4-C5-C8-O9 -23°; hydrogen bond N6-H···O3 2.20 Å", "energy_above_the_lowest_kj_per_mol": 0.00}
{"conformer": "2", "shape": "C1-C2-C4-C5 158°; C2-C4-C5-N6 -154°; C4-C5-N6-N7 -60°; C5-N6-N7-H18 -83°; C4-C5-C8-O9 124°; hydrogen bond O10-H···O3 1.73 Å", "energy_above_the_lowest_kj_per_mol": 1.81}
{"conformer": "3", "shape": "C1-C2-C4-C5 145°; C2-C4-C5-N6 70°; C4-C5-N6-N7 -179°; C5-N6-N7-H18 -117°; C4-C5-C8-O9 -11°; hydrogen bond N6-H···O3 2.08 Å", "energy_above_the_lowest_kj_per_mol": 6.43}
{"conformer": "4", "shape": "C1-C2-C4-C5 -167°; C2-C4-C5-N6 -60°; C4-C5-N6-N7 -55°; C5-N6-N7-H18 85°; C4-C5-C8-O9 -86°; hydrogen bond N6-H···O3 2.22 Å", "energy_above_the_lowest_kj_per_mol": 9.28}
{"conformer": "5", "shape": "C1-C2-C4-C5 -156°; C2-C4-C5-N6 -171°; C4-C5-N6-N7 71°; C5-N6-N7-H18 88°; C4-C5-C8-O9 -4°", "energy_above_the_lowest_kj_per_mol": 15.28}